**Conformers (calculated, gas phase, atoms numbered as in the SMILES, hydrogens last, ±0.1 kcal/mol)**

**OCc1cncc(CN(/C(=N\O)c2cnc[nH]2)C(F)F)c1**

| conformer | shape | relative energy (kcal/mol) |
| --- | --- | --- |
| 1 | H22-O1-C2-C3 -63°; O1-C2-C3-C4 -61°; C6-C7-C8-N9 78°; C7-C8-N9-C10 71°; C8-N9-C10-N11 111°; hydrogen bond O1-H···N15 2.06 Å | 0.00 |
| 2 | H22-O1-C2-C3 56°; O1-C2-C3-C4 -131°; C6-C7-C8-N9 78°; C7-C8-N9-C10 49°; C8-N9-C10-N11 49° | 1.42 |
| 3 | H22-O1-C2-C3 59°; O1-C2-C3-C4 43°; C6-C7-C8-N9 57°; C7-C8-N9-C10 42°; C8-N9-C10-N11 -132° | 1.91 |
| 4 | H22-O1-C2-C3 52°; O1-C2-C3-C4 68°; C6-C7-C8-N9 164°; C7-C8-N9-C10 119°; C8-N9-C10-N11 -49° | 4.35 |
| 5 | H22-O1-C2-C3 -172°; O1-C2-C3-C4 35°; C6-C7-C8-N9 110°; C7-C8-N9-C10 -54°; C8-N9-C10-N11 121° | 4.43 |

**OCc1cncc(OC(F)(F)F)c1C(F)F**

| conformer | shape | relative energy (kcal/mol) |
| --- | --- | --- |
| 1 | H17-O1-C2-C3 71°; O1-C2-C3-C4 89°; C6-C7-O8-C9 -83°; C7-O8-C9-F10 -179°; C7-C13-C14-F15 114° | 0.00 |
| 2 | H17-O1-C2-C3 -71°; O1-C2-C3-C4 -89°; C6-C7-O8-C9 3°; C7-O8-C9-F10 179°; C7-C13-C14-F15 130° | 0.79 |
| 3 | H17-O1-C2-C3 178°; O1-C2-C3-C4 -14°; C6-C7-O8-C9 2°; C7-O8-C9-F10 179°; C7-C13-C14-F15 109° | 1.70 |
| 4 | H17-O1-C2-C3 79°; O1-C2-C3-C4 118°; C6-C7-O8-C9 18°; C7-O8-C9-F10 172°; C7-C13-C14-F15 150° | 1.97 |

**OCc1cnccc1B(O)O**

| conformer | shape | relative energy (kcal/mol) |
| --- | --- | --- |
| 1 | H12-O1-C2-C3 -57°; O1-C2-C3-C4 111°; C7-C8-B9-O10 33°; C8-B9-O10-H18 5°; C8-B9-O11-H19 0°; hydrogen bond O11-H···O1 1.83 Å | 0.00 |
| 2 | H12-O1-C2-C3 72°; O1-C2-C3-C4 103°; C7-C8-B9-O10 -148°; C8-B9-O10-H18 -180°; C8-B9-O11-H19 5°; hydrogen bond O1-H···O10 2.02 Å | 0.76 |
| 3 | H12-O1-C2-C3 -175°; O1-C2-C3-C4 109°; C7-C8-B9-O10 35°; C8-B9-O10-H18 5°; C8-B9-O11-H19 0°; hydrogen bond O11-H···O1 1.85 Å | 0.92 |
| 4 | H12-O1-C2-C3 -69°; O1-C2-C3-C4 -9°; C7-C8-B9-O10 -169°; C8-B9-O10-H18 179°; C8-B9-O11-H19 -178° | 5.55 |
| 5 | H12-O1-C2-C3 160°; O1-C2-C3-C4 119°; C7-C8-B9-O10 145°; C8-B9-O10-H18 -178°; C8-B9-O11-H19 177° | 5.76 |

**OCc1cncn1CO**

| conformer | shape | relative energy (kcal/mol) |
| --- | --- | --- |
| 1 | H10-O1-C2-C3 60°; O1-C2-C3-C4 -113°; C6-N7-C8-O9 102°; N7-C8-O9-H17 65°; hydrogen bond O9-H···O1 1.99 Å | 0.00 |
| 2 | H10-O1-C2-C3 179°; O1-C2-C3-C4 120°; C6-N7-C8-O9 -93°; N7-C8-O9-H17 -64°; hydrogen bond O9-H···O1 2.01 Å | 1.14 |
| 3 | H10-O1-C2-C3 57°; O1-C2-C3-C4 106°; C6-N7-C8-O9 -109°; N7-C8-O9-H17 64°; hydrogen bond O1-H···O9 2.06 Å | 2.74 |
| 4 | H10-O1-C2-C3 175°; O1-C2-C3-C4 117°; C6-N7-C8-O9 107°; N7-C8-O9-H17 -64° | 3.94 |

**OCc1cncnc1NC[C@@H]1CCCc2ncncc21**

| conformer | shape | relative energy (kcal/mol) |
| --- | --- | --- |
| 1 | H21-O1-C2-C3 -178°; O1-C2-C3-C4 127°; N7-C8-N9-C10 -8°; C8-N9-C10-C11 -72°; N9-C10-C11-C12 -66°; hydrogen bond N9-H···O1 2.09 Å | 0.00 |
| 2 | H21-O1-C2-C3 -61°; O1-C2-C3-C4 126°; N7-C8-N9-C10 -8°; C8-N9-C10-C11 163°; N9-C10-C11-C12 -65°; hydrogen bond N9-H···O1 2.13 Å | 0.71 |
| 3 | H21-O1-C2-C3 -61°; O1-C2-C3-C4 127°; N7-C8-N9-C10 -6°; C8-N9-C10-C11 78°; N9-C10-C11-C12 -158°; hydrogen bond N9-H···O1 2.13 Å | 0.85 |
| 4 | H21-O1-C2-C3 61°; O1-C2-C3-C4 -127°; N7-C8-N9-C10 4°; C8-N9-C10-C11 -151°; N9-C10-C11-C12 -175°; hydrogen bond N9-H···O1 2.11 Å | 0.88 |
| 5 | H21-O1-C2-C3 61°; O1-C2-C3-C4 -127°; N7-C8-N9-C10 9°; C8-N9-C10-C11 -164°; N9-C10-C11-C12 -58°; hydrogen bond N9-H···O1 2.11 Å | 1.37 |

**OCc1cncnn1**

| conformer | shape | relative energy (kcal/mol) |
| --- | --- | --- |
| 1 | H9-O1-C2-C3 -2°; O1-C2-C3-C4 -179°; hydrogen bond O1-H···N8 2.01 Å | 0.00 |
| 2 | H9-O1-C2-C3 180°; O1-C2-C3-C4 0° | 0.97 |